Conformers of C1C[C@H]2COC[C@H]2CCN1, computed (gas phase, atoms numbered as in the SMILES, hydrogens last, machine-learned potential, ±0.4 kJ/mol)

{"conformer": "1", "shape": "differs in other angles", "energy_above_the_lowest_kj_per_mol": 0.00}
{"conformer": "2", "shape": "differs in other angles", "energy_above_the_lowest_kj_per_mol": 8.42}
{"conformer": "3", "shape": "differs in other angles", "energy_above_the_lowest_kj_per_mol": 9.77}
{"conformer": "4", "shape": "differs in other angles", "energy_above_the_lowest_kj_per_mol": 14.80}
{"conformer": "5", "shape": "differs in other angles", "energy_above_the_lowest_kj_per_mol": 16.93}